## Conformers (computed, isolated molecules, atoms numbered as in the SMILES, hydrogens last, machine-learned potential, ±0.4 kJ/mol)

### CC(C)[C@@H](C)[C@H](C)c1cc2nc[nH]c2c2c1OCC[C@]2(O)N(C)C

| conformer | shape | energy above the lowest (kJ/mol) |
| --- | --- | --- |
| 1 | C1-C2-C4-C5 -52°; C2-C4-C6-C7 -179°; C4-C6-C8-C9 69°; C19-C20-O21-H47 159°; C19-C20-N22-C23 -67° | 0.00 |
| 2 | C1-C2-C4-C5 71°; C2-C4-C6-C7 -180°; C4-C6-C8-C9 66°; C19-C20-O21-H47 159°; C19-C20-N22-C23 59° | 0.12 |
| 3 | C1-C2-C4-C5 -179°; C2-C4-C6-C7 -66°; C4-C6-C8-C9 102°; C19-C20-O21-H47 159°; C19-C20-N22-C23 58° | 1.30 |
| 4 | C1-C2-C4-C5 72°; C2-C4-C6-C7 -179°; C4-C6-C8-C9 67°; C19-C20-O21-H47 53°; C19-C20-N22-C23 -165° | 14.40 |
| 5 | C1-C2-C4-C5 -178°; C2-C4-C6-C7 -65°; C4-C6-C8-C9 102°; C19-C20-O21-H47 -50°; C19-C20-N22-C23 59° | 16.41 |

### CC(C)[C@@H](C)[C@@]12C[C@@H](NO)C[C@@H]1C[C@@H](C=O)N2

| conformer | shape | energy above the lowest (kJ/mol) |
| --- | --- | --- |
| 1 | C1-C2-C4-C5 61°; C2-C4-C6-C7 51°; C7-C8-N9-O10 -170°; C8-N9-O10-H33 -126°; C13-C14-C15-O16 106°; hydrogen bond N17-H···O16 2.22 Å | 0.00 |
| 2 | C1-C2-C4-C5 60°; C2-C4-C6-C7 50°; C7-C8-N9-O10 -57°; C8-N9-O10-H33 -125°; C13-C14-C15-O16 107°; hydrogen bond N17-H···O16 2.23 Å | 3.21 |
| 3 | C1-C2-C4-C5 74°; C2-C4-C6-C7 76°; C7-C8-N9-O10 -171°; C8-N9-O10-H33 -125°; C13-C14-C15-O16 107°; hydrogen bond N17-H···O16 2.22 Å | 10.62 |
| 4 | C1-C2-C4-C5 156°; C2-C4-C6-C7 56°; C7-C8-N9-O10 49°; C8-N9-O10-H33 127°; C13-C14-C15-O16 109°; hydrogen bond N17-H···O16 2.23 Å | 10.99 |
| 5 | C1-C2-C4-C5 -69°; C2-C4-C6-C7 160°; C7-C8-N9-O10 69°; C8-N9-O10-H33 -126°; C13-C14-C15-O16 100° | 13.18 |

### CC(C)[C@@H](C)[C@@]12C[C@@H](NO)C[C@H]1C[C@@H](C=O)N2

| conformer | shape | energy above the lowest (kJ/mol) |
| --- | --- | --- |
| 1 | C1-C2-C4-C5 86°; C2-C4-C6-C7 75°; C7-C8-N9-O10 -77°; C8-N9-O10-H33 128°; C13-C14-C15-O16 -23° | 0.00 |
| 2 | C1-C2-C4-C5 85°; C2-C4-C6-C7 75°; C7-C8-N9-O10 73°; C8-N9-O10-H33 -128°; C13-C14-C15-O16 -24° | 6.64 |
| 3 | C1-C2-C4-C5 89°; C2-C4-C6-C7 74°; C7-C8-N9-O10 -77°; C8-N9-O10-H33 126°; C13-C14-C15-O16 123° | 8.60 |
| 4 | C1-C2-C4-C5 54°; C2-C4-C6-C7 92°; C7-C8-N9-O10 174°; C8-N9-O10-H33 126°; C13-C14-C15-O16 -22° | 10.88 |
| 5 | C1-C2-C4-C5 24°; C2-C4-C6-C7 -62°; C7-C8-N9-O10 -76°; C8-N9-O10-H33 127°; C13-C14-C15-O16 -26° | 12.32 |

### CC(C)[C@@H](C)[C@@]12C[C@H](NO)C[C@H]1C[C@@H](C=O)N2

| conformer | shape | energy above the lowest (kJ/mol) |
| --- | --- | --- |
| 1 | C1-C2-C4-C5 -30°; C2-C4-C6-C7 74°; C7-C8-N9-O10 -55°; C8-N9-O10-H33 -128°; C13-C14-C15-O16 120° | 0.00 |
| 2 | C1-C2-C4-C5 62°; C2-C4-C6-C7 90°; C7-C8-N9-O10 -74°; C8-N9-O10-H33 124°; C13-C14-C15-O16 120°; hydrogen bond N17-H···O16 2.27 Å | 1.41 |
| 3 | C1-C2-C4-C5 62°; C2-C4-C6-C7 90°; C7-C8-N9-O10 52°; C8-N9-O10-H33 125°; C13-C14-C15-O16 120°; hydrogen bond N17-H···O16 2.28 Å | 5.56 |
| 4 | C1-C2-C4-C5 86°; C2-C4-C6-C7 76°; C7-C8-N9-O10 -177°; C8-N9-O10-H33 -124°; C13-C14-C15-O16 -22° | 6.84 |
| 5 | C1-C2-C4-C5 83°; C2-C4-C6-C7 -53°; C7-C8-N9-O10 -177°; C8-N9-O10-H33 -124°; C13-C14-C15-O16 -20° | 13.76 |

### CC(C)[C@@H](C)O[C@@]1(O)CS[C@@H](OC(=O)[C@]2(F)CCN2)C[C@H]1N

| conformer | shape | energy above the lowest (kJ/mol) |
| --- | --- | --- |
| 1 | C1-C2-C4-C5 160°; C2-C4-O6-C7 136°; C4-O6-C7-O8 34°; O6-C7-O8-H34 147°; S10-C11-O12-C13 -82°; O6 on C7 equatorial; O8 on C7 axial; O12 on C11 axial; N22 on C21 axial | 0.00 |
| 2 | C1-C2-C4-C5 59°; C2-C4-O6-C7 132°; C4-O6-C7-O8 -59°; O6-C7-O8-H34 -54°; S10-C11-O12-C13 -149°; O6 on C7 equatorial; O8 on C7 axial; O12 on C11 axial; N22 on C21 axial | 2.46 |
| 3 | C1-C2-C4-C5 -61°; C2-C4-O6-C7 128°; C4-O6-C7-O8 45°; O6-C7-O8-H34 87°; S10-C11-O12-C13 -156°; O6 on C7 equatorial; O8 on C7 axial; O12 on C11 axial; N22 on C21 axial | 8.77 |
| 4 | C1-C2-C4-C5 -64°; C2-C4-O6-C7 161°; C4-O6-C7-O8 63°; O6-C7-O8-H34 73°; S10-C11-O12-C13 -77°; O6 on C7 equatorial; O8 on C7 axial; O12 on C11 axial; N22 on C21 axial | 11.24 |
| 5 | C1-C2-C4-C5 69°; C2-C4-O6-C7 108°; C4-O6-C7-O8 -165°; O6-C7-O8-H34 30°; S10-C11-O12-C13 -147°; O6 on C7 equatorial; O8 on C7 axial; O12 on C11 axial; N22 on C21 axial | 19.02 |

### CC(C)[C@@H](C)O[C@@]1(O)CS[C@H](OC(=O)[C@@]2(F)CCN2)C[C@H]1N

| conformer | shape | energy above the lowest (kJ/mol) |
| --- | --- | --- |
| 1 | C1-C2-C4-C5 -57°; C2-C4-O6-C7 113°; C4-O6-C7-O8 -51°; O6-C7-O8-H34 -78°; S10-C11-O12-C13 151°; O6 on C7 axial; O8 on C7 equatorial; O12 on C11 axial; N22 on C21 equatorial; hydrogen bond O8-H···N22 2.12 Å | 0.00 |
| 2 | C1-C2-C4-C5 -61°; C2-C4-O6-C7 129°; C4-O6-C7-O8 -54°; O6-C7-O8-H34 -57°; S10-C11-O12-C13 81°; O6 on C7 axial; O8 on C7 equatorial; O12 on C11 axial; N22 on C21 equatorial | 16.10 |
| 3 | C1-C2-C4-C5 -61°; C2-C4-O6-C7 126°; C4-O6-C7-O8 46°; O6-C7-O8-H34 147°; S10-C11-O12-C13 157°; O6 on C7 equatorial; O8 on C7 axial; O12 on C11 equatorial; N22 on C21 axial | 34.11 |